Computed bond dissociation enthalpies (gas phase, 298.15 K, some bonds left out, machine-learned potential, ±0.5 kcal/mol)

**C=CC(OC)SC=COC(F)(F)F**

bond	radicals formed	bond dissociation enthalpy (kcal/mol)
C-F	C=CC(OC)SC=CO[C](F)F + fluorine atom, [F]	129.3
C-H	C=CC(OC)SC=[C]OC(F)(F)F + hydrogen atom, [H]	112.3
C-H	[CH]=CC(OC)SC=COC(F)(F)F + hydrogen atom, [H]	112.1
C-H	C=[C]C(OC)SC=COC(F)(F)F + hydrogen atom, [H]	111.1
C-O	[CH]=CSC(C=C)OC + [O]C(F)(F)F	109.5
C-H	C=CC(OC)S[C]=COC(F)(F)F + hydrogen atom, [H]	106.3
C-H	[CH2]OC(C=C)SC=COC(F)(F)F + hydrogen atom, [H]	97.8
C-C	vinyl radical, [CH]=C + CO[CH]SC=COC(F)(F)F	96.9
C-S	C=CC([S])OC + [CH]=COC(F)(F)F	90.0
C-H	C=C[C](OC)SC=COC(F)(F)F + hydrogen atom, [H]	82.5
C-O	C=CC([O])SC=COC(F)(F)F + methyl radical, [CH3]	82.4
C-O	C=C[CH]SC=COC(F)(F)F + methoxy radical, C[O]	71.6
C-O	C=CC(OC)SC=C[O] + F[C](F)F	71.5
C-S	C=C[CH]OC + FC(F)(F)OC=C[S]	49.9

**C=CC(O)S(C)=O**

bond	radicals formed	bond dissociation enthalpy (kcal/mol)
C-H	[CH]=CC(O)S(C)=O + hydrogen atom, [H]	112.1
C-H	C=[C]C(O)S(C)=O + hydrogen atom, [H]	110.3
C-H	[CH2]S(=O)C(O)C=C + hydrogen atom, [H]	102.1
C-C	vinyl radical, [CH]=C + CS(=O)[CH]O	96.4
C-O	C=C[CH]S(C)=O + hydroxyl radical, [OH]	84.1
C-H	C=C[C](O)S(C)=O + hydrogen atom, [H]	80.6
C-S	C=CC(O)[S]=O + methyl radical, [CH3]	57.1
C-S	C=C[CH]O + C[S]=O	38.5